# Calculated deprotonation enthalpies (isolated molecules, 298.15 K, machine-learned potential, ±0.02 eV)

## NN1CCOC(CO)C1

ion formed: atom, deprotonation enthalpy (eV)
- NN1CCOC(C[O-])C1: O, 16.106
- [NH-]N1CCOC(CO)C1: N, 16.703

## C=CC(O)C(=O)OCS

- C=CC(O)C(=O)OC[S-]: S, 14.715
- C=C[C-](O)C(=O)OCS: C, 15.058
- C=CC([O-])C(=O)OCS: O, 15.719